## Conformers (computed, gas phase, atoms numbered as in the SMILES, hydrogens last, ±0.4 kJ/mol)

### CO/C=C/C(=O)O

{"conformer": "1", "shape": "C1-O2-C3-C4 0°; C3-C4-C5-O6 0°; C4-C5-O7-H13 180°", "energy_above_the_lowest_kj_per_mol": 0.0}
{"conformer": "2", "shape": "C1-O2-C3-C4 -180°; C3-C4-C5-O6 0°; C4-C5-O7-H13 -180°", "energy_above_the_lowest_kj_per_mol": 8.4}
{"conformer": "3", "shape": "C1-O2-C3-C4 178°; C3-C4-C5-O6 179°; C4-C5-O7-H13 180°", "energy_above_the_lowest_kj_per_mol": 10.5}
{"conformer": "4", "shape": "C1-O2-C3-C4 0°; C3-C4-C5-O6 0°; C4-C5-O7-H13 0°", "energy_above_the_lowest_kj_per_mol": 23.7}
{"conformer": "5", "shape": "C1-O2-C3-C4 180°; C3-C4-C5-O6 0°; C4-C5-O7-H13 0°", "energy_above_the_lowest_kj_per_mol": 29.6}

### CO/C=C\C(=O)O

{"conformer": "1", "shape": "C1-O2-C3-C4 179°; C3-C4-C5-O6 -180°; C4-C5-O7-H13 0°", "energy_above_the_lowest_kj_per_mol": 0.0}
{"conformer": "2", "shape": "C1-O2-C3-C4 178°; C3-C4-C5-O6 -2°; C4-C5-O7-H13 180°", "energy_above_the_lowest_kj_per_mol": 0.4}
{"conformer": "3", "shape": "C1-O2-C3-C4 -179°; C3-C4-C5-O6 -178°; C4-C5-O7-H13 -180°", "energy_above_the_lowest_kj_per_mol": 1.2}
{"conformer": "4", "shape": "C1-O2-C3-C4 0°; C3-C4-C5-O6 1°; C4-C5-O7-H13 -180°", "energy_above_the_lowest_kj_per_mol": 5.4}